Computed conformers (gas phase, atoms numbered as in the SMILES, hydrogens last, ±0.4 kJ/mol):

NCc1cc[nH]c1C(=O)OC1CCCOCCC1

| conformer | shape | ΔE (kJ/mol) |
| --- | --- | --- |
| 1 | H19-N1-C2-C3 -62°; N1-C2-C3-C4 104°; N6-C7-C8-O9 2°; C7-C8-O10-C11 -176°; C8-O10-C11-C12 -87° | 0.00 |
| 2 | H19-N1-C2-C3 -61°; N1-C2-C3-C4 -107°; N6-C7-C8-O9 -3°; C7-C8-O10-C11 177°; C8-O10-C11-C12 -83° | 3.56 |
| 3 | H19-N1-C2-C3 -57°; N1-C2-C3-C4 -103°; N6-C7-C8-O9 1°; C7-C8-O10-C11 178°; C8-O10-C11-C12 -72° | 6.02 |
| 4 | H19-N1-C2-C3 59°; N1-C2-C3-C4 107°; N6-C7-C8-O9 4°; C7-C8-O10-C11 -176°; C8-O10-C11-C12 -152° | 7.63 |
| 5 | H19-N1-C2-C3 -60°; N1-C2-C3-C4 -107°; N6-C7-C8-O9 -4°; C7-C8-O10-C11 176°; C8-O10-C11-C12 -80° | 8.28 |

NCc1ccc(B(O)O)cc1C=O

| conformer | shape | ΔE (kJ/mol) |
| --- | --- | --- |
| 1 | H14-N1-C2-C3 -49°; N1-C2-C3-C4 105°; C5-C6-B7-O8 -1°; C6-B7-O8-H20 -180°; C6-B7-O9-H21 180°; hydrogen bond N1-H···O13 2.25 Å | 0.00 |
| 2 | H14-N1-C2-C3 166°; N1-C2-C3-C4 -103°; C5-C6-B7-O8 -180°; C6-B7-O8-H20 -180°; C6-B7-O9-H21 180°; hydrogen bond N1-H···O13 2.24 Å | 3.95 |
| 3 | H14-N1-C2-C3 -166°; N1-C2-C3-C4 4°; C5-C6-B7-O8 -29°; C6-B7-O8-H20 -5°; C6-B7-O9-H21 -6° | 9.90 |
| 4 | H14-N1-C2-C3 60°; N1-C2-C3-C4 0°; C5-C6-B7-O8 -180°; C6-B7-O8-H20 -180°; C6-B7-O9-H21 -180° | 14.41 |

NCc1ccc(B(O)OCc2ccnc3cnccc23)nn1

| conformer | shape | ΔE (kJ/mol) |
| --- | --- | --- |
| 1 | H23-N1-C2-C3 61°; N1-C2-C3-C4 -123°; C5-C6-B7-O8 -178°; C6-B7-O8-H29 -1°; C6-B7-O9-C10 -177°; hydrogen bond O8-H···N21 2.21 Å | 0.00 |
| 2 | H23-N1-C2-C3 171°; N1-C2-C3-C4 131°; C5-C6-B7-O8 179°; C6-B7-O8-H29 1°; C6-B7-O9-C10 179°; hydrogen bond O8-H···N21 2.22 Å | 1.77 |
| 3 | H23-N1-C2-C3 -75°; N1-C2-C3-C4 -25°; C5-C6-B7-O8 14°; C6-B7-O8-H29 -178°; C6-B7-O9-C10 5° | 21.94 |
| 4 | H23-N1-C2-C3 -56°; N1-C2-C3-C4 -118°; C5-C6-B7-O8 -162°; C6-B7-O8-H29 -4°; C6-B7-O9-C10 10°; hydrogen bond O8-H···N21 2.14 Å | 34.52 |
| 5 | H23-N1-C2-C3 55°; N1-C2-C3-C4 115°; C5-C6-B7-O8 179°; C6-B7-O8-H29 180°; C6-B7-O9-C10 -176° | 40.44 |

NCc1ccc(C(=O)Nc2nc3c([nH]2)CNCC3)c(C(N)N)c1

| conformer | shape | ΔE (kJ/mol) |
| --- | --- | --- |
| 1 | H24-N1-C2-C3 175°; N1-C2-C3-C4 134°; C5-C6-C7-O8 -34°; C6-C7-N9-C10 179°; C7-N9-C10-N11 -174°; hydrogen bond N9-H···N22 1.89 Å; hydrogen bond N14-H···O8 2.02 Å | 0.00 |
| 2 | H24-N1-C2-C3 67°; N1-C2-C3-C4 43°; C5-C6-C7-O8 31°; C6-C7-N9-C10 179°; C7-N9-C10-N11 179°; hydrogen bond N9-H···N21 1.83 Å; hydrogen bond N14-H···O8 2.01 Å | 3.05 |
| 3 | H24-N1-C2-C3 -174°; N1-C2-C3-C4 35°; C5-C6-C7-O8 -30°; C6-C7-N9-C10 -179°; C7-N9-C10-N11 -178°; hydrogen bond N9-H···N22 1.83 Å; hydrogen bond N14-H···O8 2.02 Å | 5.41 |
| 4 | H24-N1-C2-C3 -66°; N1-C2-C3-C4 -41°; C5-C6-C7-O8 -33°; C6-C7-N9-C10 179°; C7-N9-C10-N11 -176°; hydrogen bond N9-H···N22 1.88 Å; hydrogen bond N14-H···O8 2.02 Å | 6.38 |
| 5 | H24-N1-C2-C3 -68°; N1-C2-C3-C4 143°; C5-C6-C7-O8 -38°; C6-C7-N9-C10 175°; C7-N9-C10-N11 -172°; hydrogen bond N9-H···N22 1.86 Å; hydrogen bond N14-H···O8 2.01 Å | 11.87 |